Bond strengths of CC(C)(C)CCC(Br)CC#N (calculated, gas phase, 298.15 K, machine-learned potential, ±2 kJ/mol):

| bond | radicals formed | bond dissociation enthalpy (kJ/mol) |
| --- | --- | --- |
| C-C | [CH2]C(Br)CCC(C)(C)C + [C]#N | 492.8 |
| C-H | [CH2]C(C)(C)CCC(Br)CC#N + [H] | 427.4 |
| C-H | CC(C)(C)[CH]CC(Br)CC#N + [H] | 416.2 |
| C-H | CC(C)(C)CC[C](Br)CC#N + [H] | 409.2 |
| C-H | CC(C)(C)C[CH]C(Br)CC#N + [H] | 398.0 |
| C-H | CC(C)(C)CCC(Br)[CH]C#N + [H] | 388.9 |
| C-C | [CH2]CC(C)(C)C + N#CC[CH]Br | 379.5 |
| C-C | [CH2]C(C)(C)C + [CH2]C(Br)CC#N | 370.0 |
| C-C | C[C](C)C + [CH2]CC(Br)CC#N | 362.0 |
| C-C | [CH3] + C[C](C)CCC(Br)CC#N | 361.2 |
| C-C | CC(C)(C)CC[CH]Br + [CH2]C#N | 342.1 |
| C-Br | CC(C)(C)CC[CH]CC#N + [Br] | 296.7 |